Bonds broken and formed, calculated (gas phase, 298.15 K, bond dissociation enthalpies in kJ/mol, ±2 kJ/mol)

O=C(CCO)CCO + hydrogen sulfide (S) -> OCCS + O=CCCO: ΔH 39 kJ/mol
  broken: C-C in O=C(CCO)CCO 356, S-H in hydrogen sulfide (S) 380
  formed: C-S in OCCS 320, C-H in O=CCCO 377

O=C(CS)CCO + bromine (BrBr) -> O=C(CS)CC(O)Br + hydrogen bromide (Br): ΔH -66 kJ/mol
  broken: C-H in O=C(CS)CCO 397, Br-Br in bromine (BrBr) 192
  formed: C-Br in O=C(CS)CC(O)Br 290, H-Br in hydrogen bromide (Br) 365